Distorted molecules, calculated positions (Å) and forces (kcal/mol/Å, ±0.2). Atoms in the order of the SMILES, hydrogens last

**CCc1cc([SiH3])on1**

Energy above the relaxed shape: 8.5 kcal/mol

atom x y z Fx Fy Fz
C1 2.581 0.860 -0.530 -138.4 -21.2 -21.5
C2 1.857 0.694 0.804 -1.9 0.1 -1.2
C3 0.396 0.460 0.617 -0.2 -0.5 0.6
C4 -0.251 -0.653 0.005 0.0 0.2 0.1
C5 -1.576 -0.359 0.069 -0.1 -0.4 -0.1
Si6 -3.104 -1.268 -0.490 0.0 0.2 -0.1
O7 -1.729 0.844 0.671 -0.4 0.4 0.1
N8 -0.477 1.349 1.013 0.3 0.3 0.2
H9 2.180 1.711 -1.079 -2.1 -0.9 -0.1
H10 2.463 -0.027 -1.153 -2.3 0.1 -0.2
H11 3.518 1.003 -0.392 144.9 22.2 22.1
H12 1.983 1.584 1.418 0.0 0.1 0.0
H13 2.283 -0.146 1.354 0.1 -0.2 0.1
H14 0.203 -1.534 -0.413 0.1 -0.3 0.0
H15 -2.656 -2.587 -0.971 -0.1 0.1 0.0
H16 -3.763 -0.529 -1.580 0.1 0.0 0.1
H17 -4.035 -1.419 0.640 0.1 -0.2 -0.1

**CC(=O)CCON=O**

Energy above the relaxed shape: 102.0 kcal/mol

atom x y z Fx Fy Fz
C1 0.740 1.749 -1.371 94.1 17.5 105.1
C2 -0.070 0.558 -0.776 264.0 158.6 -61.9
O3 -1.124 0.663 -1.025 -370.4 -9.0 -42.7
C4 0.602 -0.488 -0.291 148.2 -194.0 70.1
C5 -0.263 -1.442 0.518 34.8 9.5 20.1
O6 -0.391 -0.787 1.904 -86.3 -36.6 -88.4
N7 -1.918 -0.775 1.787 11.2 117.6 191.1
O8 -2.275 -0.084 2.836 14.9 -85.5 -130.0
H9 1.745 1.389 -1.761 -30.2 16.9 -5.3
H10 1.183 2.310 -0.284 -27.7 -27.7 -67.3
H11 0.175 2.529 -1.888 3.9 -16.7 -3.5
H12 1.612 -0.325 0.386 -59.8 4.9 -42.2
H13 1.056 -1.191 -1.191 -26.3 46.4 40.8
H14 0.258 -2.321 0.769 21.5 -25.2 -1.4
H15 -1.195 -1.789 0.023 8.2 23.2 15.5

**COCC(O)(O)B(O)O**

Energy above the relaxed shape: 5.8 kcal/mol

atom x y z Fx Fy Fz
C1 0.337 -0.227 -2.645 2.1 -13.6 11.0
O2 0.344 -0.483 -1.254 2.9 22.8 5.8
C3 0.102 0.742 -0.527 28.2 -27.2 0.1
C4 0.211 0.462 0.966 -9.2 -39.4 -17.0
O5 1.507 0.032 1.296 22.5 9.5 2.8
O6 -0.116 1.641 1.555 -12.7 37.3 38.8
B7 -0.738 -0.765 1.470 38.6 2.1 -68.7
O8 -1.261 -0.628 2.652 -24.4 8.5 55.0
O9 -0.936 -1.855 0.692 -22.0 -8.2 36.1
H10 -0.619 0.140 -2.942 -18.9 6.6 -8.3
H11 1.085 0.483 -2.949 11.3 9.1 1.8
H12 0.535 -1.166 -3.129 0.8 -8.1 -5.9
H13 -0.872 1.099 -0.742 -23.9 10.7 -7.8
H14 0.852 1.492 -0.817 -2.5 -0.7 0.9
H15 2.135 0.764 1.131 -12.6 -11.7 1.6
H16 -0.403 1.483 2.479 6.9 1.2 -20.3
H17 -1.779 -1.378 2.933 -4.0 -4.8 3.1
H18 -0.501 -1.791 -0.136 16.8 6.0 -29.1

**CO/C(CC=O)=N\C[N+](=O)[O-]**

Energy above the relaxed shape: 4.2 kcal/mol

atom x y z Fx Fy Fz
C1 1.151 -1.325 -1.235 19.7 -14.4 -8.8
O2 0.767 -0.790 0.002 -21.7 11.7 20.3
C3 -0.520 -0.379 0.197 37.0 -3.6 -9.7
C4 -1.477 -0.448 -0.933 3.6 -17.5 -31.9
C5 -1.341 0.781 -1.831 11.4 -0.9 -29.7
O6 -1.064 0.767 -3.026 -10.5 -7.2 41.5
N7 -0.846 0.162 1.285 -33.9 3.8 6.8
C8 0.108 0.347 2.284 47.3 -9.5 -1.8
N9 1.139 1.420 1.889 3.8 20.4 8.9
O10 0.979 2.059 0.857 4.4 -11.3 11.7
O11 2.033 1.608 2.720 -14.5 -5.8 -17.0
H12 0.920 -0.656 -2.057 1.3 0.7 -2.3
H13 2.244 -1.450 -1.133 -13.7 -0.3 -7.2
H14 0.680 -2.301 -1.397 3.7 3.3 -1.2
H15 -1.336 -1.343 -1.585 -5.0 13.5 15.4
H16 -2.456 -0.438 -0.480 -9.2 0.0 -0.7
H17 -1.487 1.719 -1.301 -2.1 9.4 2.5
H18 -0.283 0.700 3.218 -8.9 4.8 5.8
H19 0.790 -0.501 2.481 -12.7 2.8 -2.4

**O=C(CBr)SCCc1ccccc1**

Energy above the relaxed shape: 125.7 kcal/mol

atom x y z Fx Fy Fz
O1 2.364 -2.502 0.687 -10.3 1.1 -32.0
C2 2.611 -1.595 -0.095 -3.7 3.6 75.5
C3 3.941 -0.846 0.159 -118.8 100.4 -144.3
Br4 3.757 0.720 1.272 2.5 -14.3 2.4
S5 1.438 -0.826 -1.207 12.9 -17.5 8.2
C6 0.002 -1.876 -0.903 -90.2 150.0 -17.2
C7 -0.951 -1.305 0.517 196.4 87.7 -78.6
C8 -1.108 0.236 0.222 -181.4 -212.3 -49.6
C9 -2.537 0.342 -0.515 180.3 77.1 93.6
C10 -2.867 1.626 -0.599 -34.1 14.7 -8.2
C11 -2.272 2.702 -0.009 135.5 -4.3 52.9
C12 -0.993 2.379 0.670 -48.6 84.1 11.5
C13 -0.500 1.097 0.955 -22.9 115.0 -27.4
H14 3.975 -0.394 -0.975 26.8 -15.9 61.0
H15 4.653 -1.495 0.333 85.8 -63.7 32.7
H16 -0.653 -1.639 -1.856 27.6 -22.2 43.0
H17 0.265 -2.809 -0.760 28.7 -108.5 9.4
H18 -0.045 -1.327 1.175 -32.6 -18.2 9.2
H19 -1.646 -2.014 0.569 -74.3 -49.2 17.2
H20 -2.888 -0.458 -0.985 -37.2 -69.4 -40.0
H21 -3.684 1.867 -1.130 -73.4 15.9 -44.6
H22 -2.435 3.779 -0.141 -13.3 -19.1 -2.5
H23 -0.481 3.259 1.125 -7.7 -16.7 -9.1
H24 0.351 1.013 1.498 52.0 -18.2 37.0

**COC(=O)C[C@H](C)OC(=O)COc1ccccc1**

Energy above the relaxed shape: 14.0 kcal/mol

atom x y z Fx Fy Fz
C1 2.299 3.664 -0.098 -20.8 -17.1 -61.7
O2 0.844 3.676 -0.308 27.4 46.2 17.8
C3 0.282 2.570 -0.674 -4.8 -47.1 -19.2
O4 0.889 1.537 -0.866 0.7 0.6 2.8
C5 -1.204 2.703 -0.899 5.0 -3.6 34.0
C6 -1.908 1.363 -1.019 -7.5 25.4 32.3
C7 -3.388 1.531 -1.253 5.6 -17.0 -69.6
O8 -1.757 0.753 0.302 7.2 -20.0 -18.8
C9 -1.676 -0.602 0.249 0.6 -9.1 2.8
O10 -1.877 -1.290 -0.730 5.8 19.5 24.9
C11 -1.298 -1.119 1.667 -40.9 -17.3 -36.1
O12 -0.878 -2.456 1.620 15.3 7.5 -0.9
C13 0.384 -2.662 1.097 1.5 -12.3 2.4
C14 1.207 -1.695 0.521 -56.8 27.5 15.4
C15 2.399 -2.040 0.017 55.9 -72.5 0.2
C16 2.911 -3.389 0.120 -45.4 37.7 9.6
C17 2.091 -4.354 0.727 25.8 28.2 -28.4
C18 0.849 -3.970 1.164 -19.5 -6.8 15.9
H19 2.573 4.660 0.127 1.9 19.0 7.7
H20 2.790 3.335 -1.057 -11.3 7.3 23.7
H21 2.523 2.972 0.657 8.6 -18.3 24.4
H22 -1.341 3.260 -1.788 -5.1 16.1 -22.8
H23 -1.589 3.304 -0.054 -2.7 -7.2 -10.7
H24 -1.412 0.753 -1.747 1.6 -9.6 -7.2
H25 -3.850 0.529 -1.322 2.5 12.9 1.1
H26 -3.859 2.101 -0.504 -10.3 16.3 22.1
H27 -3.535 2.048 -2.270 1.4 -16.4 33.3
H28 -2.239 -1.104 2.239 11.2 0.4 -0.4
H29 -0.592 -0.449 2.075 20.0 14.5 15.1
H30 0.868 -0.664 0.418 3.6 -5.5 0.1
H31 3.023 -1.319 -0.422 13.5 20.5 -13.1
H32 3.859 -3.608 -0.290 18.5 -6.9 -6.3
H33 2.415 -5.372 0.742 0.0 -9.8 6.2
H34 0.220 -4.713 1.612 -8.7 -3.1 3.2